Conformers of OCCc1cccc(/C=C/Br)c1 (calculated, isolated molecules, atoms numbered as in the SMILES, hydrogens last, machine-learned potential, ±0.1 kcal/mol):

| conformer | shape | energy above the lowest (kcal/mol) |
| --- | --- | --- |
| 1 | H13-O1-C2-C3 60°; O1-C2-C3-C4 -63°; C2-C3-C4-C5 -82°; C7-C8-C9-C10 -177° | 0.00 |
| 2 | H13-O1-C2-C3 -62°; O1-C2-C3-C4 62°; C2-C3-C4-C5 83°; C7-C8-C9-C10 -16° | 0.11 |
| 3 | H13-O1-C2-C3 61°; O1-C2-C3-C4 -62°; C2-C3-C4-C5 -83°; C7-C8-C9-C10 -14° | 0.12 |
| 4 | H13-O1-C2-C3 -175°; O1-C2-C3-C4 69°; C2-C3-C4-C5 101°; C7-C8-C9-C10 -163° | 1.12 |
| 5 | H13-O1-C2-C3 -179°; O1-C2-C3-C4 -179°; C2-C3-C4-C5 -87°; C7-C8-C9-C10 -166° | 1.15 |